Calculated vibrations (gas phase, harmonic)

CCc1cc(C(=O)N[C@]2(C(C)(C)CNC)CC[C@H](NN)NC2)co1, C17H31N5O2:

Harmonic vibrations (cm^-1): 18, 22, 36, 41, 54, 64, 82, 98, 118, 126, 142, 153, 172, 181, 192, 210, 223, 227, 245, 250, 260, 269, 293, 301, 312, 318, 342, 346, 356, 387, 396, 410, 434, 453, 463, 498, 514, 522, 528, 532, 578, 606, 625, 646, 699, 746, 756, 788, 799, 805, 812, 826, 843, 848, 861, 874, 916, 931, 937, 955, 958, 966, 984, 988, 997, 1011, 1015, 1021, 1034, 1056, 1074, 1094, 1098, 1120, 1140, 1142, 1148, 1160, 1178, 1180, 1185, 1191, 1208, 1219, 1232, 1233, 1246, 1255, 1272, 1290, 1294, 1301, 1327, 1335, 1342, 1344, 1364, 1367, 1389, 1395, 1400, 1402, 1404, 1414, 1422, 1429, 1460, 1480, 1480, 1485, 1488, 1489, 1494, 1500, 1503, 1504, 1506, 1511, 1514, 1515, 1522, 1525, 1534, 1548, 1591, 1651, 1694, 1729, 2907, 2937, 2972, 3019, 3028, 3031, 3033, 3046, 3047, 3051, 3069, 3071, 3081, 3098, 3098, 3102, 3103, 3123, 3124, 3126, 3132, 3140, 3165, 3267, 3272, 3413, 3495, 3523, 3539, 3566, 3617
Zero-point energy: 1280 kJ/mol
Entropy at 298.15 K (vibrations below 60 cm^-1 counted as 60): 704.7 J/(mol K)
Rotational constants (GHz): 0.346, 0.133, 0.107

CCc1cc(C(=O)Nc2nc3c(nc2OC)CC3)c(/C=N\O)cn1, C16H17N5O3:

Harmonic vibrations (cm^-1): 15, 23, 33, 51, 56, 72, 82, 92, 101, 153, 163, 165, 180, 201, 206, 221, 234, 262, 274, 298, 323, 352, 362, 390, 395, 405, 440, 448, 461, 478, 506, 527, 542, 602, 628, 641, 646, 679, 726, 728, 761, 768, 783, 788, 799, 805, 831, 851, 872, 905, 920, 934, 935, 946, 972, 998, 1041, 1044, 1074, 1082, 1089, 1110, 1128, 1182, 1184, 1190, 1195, 1214, 1229, 1237, 1245, 1256, 1280, 1285, 1334, 1339, 1360, 1361, 1366, 1391, 1404, 1407, 1419, 1426, 1467, 1485, 1489, 1490, 1496, 1504, 1505, 1509, 1522, 1526, 1570, 1590, 1638, 1647, 1690, 1746, 3030, 3052, 3058, 3074, 3077, 3098, 3119, 3124, 3126, 3138, 3139, 3180, 3182, 3204, 3234, 3602, 3837
Zero-point energy: 844 kJ/mol
Entropy at 298.15 K (vibrations below 60 cm^-1 counted as 60): 650.2 J/(mol K)
Rotational constants (GHz): 0.371, 0.199, 0.179

CCc1cc(C(=O)OCc2cccc(S(C)(=O)=O)c2)cnn1, C15H16N2O4S:

Harmonic vibrations (cm^-1): 11, 16, 24, 26, 35, 60, 100, 108, 121, 146, 165, 187, 216, 224, 251, 260, 265, 291, 312, 314, 358, 386, 388, 419, 437, 440, 481, 506, 535, 542, 549, 606, 640, 693, 698, 719, 768, 780, 784, 794, 801, 818, 881, 890, 934, 945, 952, 960, 976, 978, 985, 1006, 1009, 1016, 1022, 1039, 1071, 1091, 1110, 1116, 1124, 1138, 1184, 1187, 1204, 1241, 1254, 1286, 1293, 1325, 1333, 1341, 1352, 1358, 1380, 1406, 1410, 1418, 1457, 1459, 1463, 1468, 1491, 1498, 1506, 1516, 1516, 1588, 1630, 1646, 1651, 1781, 3041, 3057, 3058, 3092, 3107, 3126, 3132, 3154, 3164, 3173, 3178, 3198, 3201, 3203, 3214, 3218
Zero-point energy: 774 kJ/mol
Entropy at 298.15 K (vibrations below 60 cm^-1 counted as 60): 627.1 J/(mol K)
Rotational constants (GHz): 0.451, 0.119, 0.105